## House of single atoms of Cl, Na and O, Na5Cl5O6, calculated

Start (Å):
O -4.18 -0.02 0.02
Na -2.22 -0.04 0.02
Cl -0.24 -0.04 0.04
O 1.62 0.02 -0.03
Na 3.72 -0.03 -0.03
Cl 4.07 1.34 0.01
O 4.14 3.41 0.02
Na 4.24 5.21 -0.01
Cl 2.91 6.89 0.02
O 1.55 8.21 0.05
Na 0.12 9.40 -0.01
Cl -1.11 8.41 0.04
O -2.61 7.23 0.03
Na -4.13 5.73 0.01
Cl -4.12 3.90 0.05
O -4.17 1.95 -0.00

Relaxed: Na5Cl5O6
Energy released: 33.9 eV, ±2%

Heated to 2200 K, 1.5 ps at each temperature: Na5Cl5O4 and O2 (oxygen)

---

## Pair of linked rings of single atoms of Al, Cl and H, Al8H8Cl8

Start (Å):
Cl (3.09, -0.02, 0.07); H (2.42, 1.37, 0.03); Al (1.40, 2.35, -0.00); Cl (0.07, 2.79, -0.00); H (-1.54, 2.70, -0.05); Al (-2.50, 1.43, -0.02); Cl (-2.89, -0.07, 0.00); H (-2.60, -1.45, 0.08); Al (-1.57, -2.65, -0.10); Cl (0.00, -2.89, -0.02); H (1.48, -2.43, -0.07); Al (2.54, -1.44, -0.04); Cl (6.01, -0.03, 0.03); H (5.57, -0.10, 1.42); Al (4.62, -0.03, 2.62); Cl (3.02, -0.03, 2.95); H (1.51, 0.09, 2.73); Al (0.46, 0.00, 1.47); Cl (0.27, -0.01, -0.07); H (0.58, -0.01, -1.39); Al (1.63, -0.14, -2.65); Cl (3.04, 0.05, -2.84); H (4.41, 0.05, -2.49); Al (5.54, 0.02, -1.44)

Relaxed: Al4H4Cl3, Al2H2Cl3 and Al2H2Cl2
Energy released: 95.1 eV, ±2%

Relaxed positions (Å):
Cl (3.29, 1.13, -1.37); H (-0.48, 3.47, -0.11); Al (0.41, 2.70, 0.92); Cl (-0.50, 3.13, 3.02); H (-1.94, 0.65, 1.98); Al (-1.32, 1.02, 3.39); Cl (0.65, -0.18, 3.42); H (-2.75, -3.87, -0.99); Al (-2.02, -2.82, -1.92); Cl (0.01, -3.64, -2.48); H (1.50, -3.32, 0.19); Al (1.10, -2.19, -0.82); Cl (6.79, 1.21, -1.91); H (3.00, 0.93, 1.83); Al (4.23, 2.35, 1.69); Cl (2.36, 3.87, 1.20); H (1.66, -0.93, 0.60); Al (1.46, 0.46, 1.37); Cl (-0.99, -1.34, -0.42); H (2.33, -0.35, -3.95); Al (2.49, -0.85, -2.47); Cl (4.71, -1.62, -2.38); H (5.32, -0.36, 0.45); Al (5.27, 0.08, -1.05)

Heated to 2200 K, 1.5 ps at each temperature: Al2H2Cl2, AlHCl2, AlH3, 2 AlHCl and 2 AlCl